Bond strengths of OC(O)(S)CC(F)F (computed, gas phase, 298.15 K, some bonds left out, ±0.5 kcal/mol):

bond	radicals formed	bond dissociation enthalpy (kcal/mol)
C-O	[OH] + O[C](S)CC(F)F	94.9
C-S	O[C](O)CC(F)F + [SH]	70.3
C-C	O[C](O)S + [CH2]C(F)F	88.0
C-C	[CH2]C(O)(O)S + F[CH]F	95.2
C-F	OC(O)(S)C[CH]F + [F]	120.7
S-H	OC(O)([S])CC(F)F + [H]	88.9
C-H	OC(O)(S)[CH]C(F)F + [H]	103.5
C-H	OC(O)(S)C[C](F)F + [H]	102.9